Torsional profiles, calculated (gas phase, the rest relaxed at each angle, atoms numbered as in the SMILES, hydrogens last, from a machine-learned potential, ±0.1 kcal/mol)

CBO

C1-B2-O3-H8 angle (degrees)  energy (kcal/mol)
0                            0.5
30                           3.0
60                           9.4
90                           14.6
120                          9.6
150                          2.7
180                          0.0
210                          2.7
240                          9.6
270                          14.6
300                          9.4
330                          3.0

C=CCOC

C1-C2-C3-O4 angle (degrees)  energy (kcal/mol)
0                            0.0
30                           1.2
60                           2.8
90                           1.6
120                          0.4
150                          0.8
180                          1.7
210                          0.8
240                          0.4
270                          1.6
300                          2.8
330                          1.2

O=C1C=CC[C@@H](c2ccc(C(F)(F)F)cc2)C1

C9-C10-C11-F12 angle (degrees)  energy (kcal/mol)
0                               0.1
30                              0.0
60                              0.0
90                              0.0
120                             0.1
150                             0.0
180                             0.0
210                             0.0
240                             0.1
270                             0.0
300                             0.0
330                             0.0

C=CO[Si](C)(C)C

C1-C2-O3-Si4 angle (degrees)  energy (kcal/mol)
0                             0.0
30                            0.3
60                            0.8
90                            0.8
120                           0.6
150                           0.3
180                           0.1
210                           0.3
240                           0.6
270                           0.8
300                           0.8
330                           0.3

C#CCc1ncccn1

C2-C3-C4-N5 angle (degrees)  energy (kcal/mol)
0                            0.6
30                           0.6
60                           0.2
90                           0.0
120                          0.2
150                          0.5
180                          0.6
210                          0.5
240                          0.2
270                          0.0
300                          0.2
330                          0.6